Enthalpies of homolysis of CCc1cscc1OC(C)=O (computed, isolated molecules, 298.15 K, ±2 kJ/mol):

| bond | radicals formed | enthalpy of homolysis (kJ/mol) |
| --- | --- | --- |
| C-O | CCc1cscc1[O] + C[C]=O (acetyl radical) | 297 |
| C-C | [CH3] (methyl radical) + [CH2]c1cscc1OC(C)=O | 326 |
| C-H | C[CH]c1cscc1OC(C)=O + [H] (hydrogen atom) | 370 |
| C-C | CCc1cscc1O[C]=O + [CH3] (methyl radical) | 393 |
| C-H | [CH2]C(=O)Oc1cscc1CC + [H] (hydrogen atom) | 410 |
| C-O | CCc1[c]csc1 + CC([O])=O | 424 |
| C-H | [CH2]Cc1cscc1OC(C)=O + [H] (hydrogen atom) | 426 |
| C-C | [CH2]C (ethyl radical) + CC(=O)Oc1[c]csc1 | 447 |
| C-H | CCc1cs[c]c1OC(C)=O + [H] (hydrogen atom) | 493 |
| C-H | CCc1[c]scc1OC(C)=O + [H] (hydrogen atom) | 493 |